## Electron affinities of radicals (computed, isolated molecules, 298.15 K, ±1.8 kJ/mol)

| radical | anion | electron affinity (kJ/mol) |
| --- | --- | --- |
| [C]#CN=CC=C | [C-]#CN=CC=C | 266 |
| [C]#CCC=CC=N | [C-]#CCC=CC=N | 312 |
| [C]#CC=CC=NCCl | [C-]#CC=CC=NCCl | 355 |